Calculated electron affinities of radicals (gas phase, 298.15 K, ±0.5 kcal/mol)

| radical | anion | electron affinity (kcal/mol) |
| --- | --- | --- |
| N#C[CH]CCCON=O | N#C[CH-]CCCON=O | 39.8 |
| CSc1cccc(S(=O)(=O)[N]CC(C)C)c1 | CSc1cccc(S(=O)(=O)[N-]CC(C)C)c1 | 75.3 |
| C=CCC1C=C[N]C=C1 | C=CCC1C=C[N-]C=C1 | 34.2 |
| [CH2]C(=O)Nc1cc(P(C)C)no1 | [CH2-]C(=O)Nc1cc(P(C)C)no1 | 52.3 |
| CC(=O)[N]c1cc(P(C)C)no1 | CC(=O)[N-]c1cc(P(C)C)no1 | 72.8 |
| [C]#CC1CCC(C#N)CC1 | [C-]#CC1CCC(C#N)CC1 | 74.5 |
| C#CC1CC[C](C#N)CC1 | C#CC1CC[C-](C#N)CC1 | 33.2 |
| [NH]C(=O)C1C=CC=CC=C1 | [NH-]C(=O)C1C=CC=CC=C1 | 71.2 |
| NC(=O)[C]1C=CC=CC=C1 | NC(=O)[C-]1C=CC=CC=C1 | 31.7 |
| [CH2]S(=O)(=O)c1cccc2cc(Br)[nH]c12 | [CH2-]S(=O)(=O)c1cccc2cc(Br)[nH]c12 | 60.6 |
| CS(=O)(=O)c1cccc2c1[N]C(Br)=C2 | CS(=O)(=O)c1cccc2cc(Br)[n-]c12 | 79.6 |
| [CH2]C(=O)Nc1nccc(C(C)(C)C)n1 | [CH2-]C(=O)Nc1nccc(C(C)(C)C)n1 | 45.8 |
| CC(=O)[N]c1nccc(C(C)(C)C)n1 | CC(=O)[N-]c1nccc(C(C)(C)C)n1 | 68.9 |
| CCOB([O])n1nnc(N=CC2CC2[N+](=O)[O-])n1 | CCOB([O-])n1nnc(N=CC2CC2[N+](=O)[O-])n1 | 96.6 |